# Calculated conformers of NN[C@H]1[C@H](O)[C@@H]2SCNC[C@@]2(N)[C@@H](S)C[C@@H]1O (isolated molecules, atoms numbered as in the SMILES, hydrogens last, ±0.004 eV)

| conformer | shape | relative energy (eV) |
| --- | --- | --- |
| 1 | H18-N1-N2-C3 89°; N1-N2-C3-C4 67°; C3-C4-O5-H23 -97°; C10-C11-N12-H30 -45°; C11-C13-S14-H33 -157°; C4 on C6 equatorial; N12 on C11 axial; C13 on C11 equatorial; hydrogen bond N1-H···O5 2.25 Å; hydrogen bond O5-H···N12 1.93 Å | 0.000 |
| 2 | H18-N1-N2-C3 164°; N1-N2-C3-C4 162°; C3-C4-O5-H23 -96°; C10-C11-N12-H30 -49°; C11-C13-S14-H33 -77°; C4 on C6 equatorial; N12 on C11 axial; C13 on C11 equatorial; hydrogen bond O5-H···N12 1.97 Å | 0.079 |
| 3 | H18-N1-N2-C3 163°; N1-N2-C3-C4 162°; C3-C4-O5-H23 173°; C10-C11-N12-H30 -180°; C11-C13-S14-H33 -48°; C4 on C6 equatorial; N12 on C11 axial; C13 on C11 equatorial | 0.093 |
| 4 | H18-N1-N2-C3 161°; N1-N2-C3-C4 161°; C3-C4-O5-H23 -179°; C10-C11-N12-H30 -175°; C11-C13-S14-H33 -160°; hydrogen bond N12-H···O5 2.28 Å | 0.219 |